# Calculated vibrations of C[S@@](=O)/C(=C\C1CC1)C1CC1, C9H14OS (isolated molecules, harmonic)

Frequencies (harmonic, cm-1): 33, 55, 74, 107, 122, 167, 179, 229, 268, 272, 321, 354, 440, 447, 501, 583, 636, 695, 782, 794, 834, 840, 860, 878, 905, 922, 940, 950, 971, 982, 1040, 1052, 1055, 1079, 1082, 1104, 1136, 1138, 1151, 1205, 1206, 1217, 1225, 1230, 1312, 1326, 1403, 1416, 1454, 1469, 1473, 1475, 1512, 1514, 1701, 3044, 3126, 3140, 3146, 3150, 3150, 3154, 3160, 3174, 3197, 3230, 3233, 3244, 3247
Zero-point energy: 553.3 kJ/mol
Entropy at 298.15 K (vibrations below 60 cm^-1 counted as 60): 461.3 J/(mol K)
Rotational constants (GHz): 1.170, 0.702, 0.524